# Conformers (computed, isolated molecules, atoms numbered as in the SMILES, hydrogens last, ±0.4 kJ/mol)

## CC(C)[C@H]1CCC[C@@H](C#N)N1

| conformer | shape | relative energy (kJ/mol) |
| --- | --- | --- |
| 1 | C1-C2-C4-C5 58°; C2 on C4 equatorial; C9 on C8 equatorial | 0.0 |
| 2 | C1-C2-C4-C5 174°; C2 on C4 equatorial; C9 on C8 equatorial | 0.5 |
| 3 | C1-C2-C4-C5 52°; C2 on C4 equatorial; C9 on C8 equatorial | 3.3 |
| 4 | C1-C2-C4-C5 165°; C2 on C4 equatorial; C9 on C8 equatorial | 3.8 |
| 5 | C1-C2-C4-C5 178° | 24.0 |

## CO[C@H](N)c1cccc(Br)c1

| conformer | shape | relative energy (kJ/mol) |
| --- | --- | --- |
| 1 | C1-O2-C3-N4 -166°; O2-C3-N4-H16 -67°; O2-C3-C5-C6 -151° | 0.0 |
| 2 | C1-O2-C3-N4 -166°; O2-C3-N4-H16 52°; O2-C3-C5-C6 32° | 0.4 |
| 3 | C1-O2-C3-N4 60°; O2-C3-N4-H16 -68°; O2-C3-C5-C6 150° | 4.1 |
| 4 | C1-O2-C3-N4 -66°; O2-C3-N4-H16 164°; O2-C3-C5-C6 34° | 7.5 |
| 5 | C1-O2-C3-N4 66°; O2-C3-N4-H16 -179°; O2-C3-C5-C6 -77° | 9.3 |

## CCC(CB(O)O)(OC)OC

| conformer | shape | relative energy (kJ/mol) |
| --- | --- | --- |
| 1 | C1-C2-C3-C4 -66°; C2-C3-C4-B5 165°; C3-C4-B5-O6 147°; C4-B5-O6-H19 176°; C4-B5-O7-H20 6°; hydrogen bond O7-H···O10 1.89 Å | 0.0 |
| 2 | C1-C2-C3-C4 -177°; C2-C3-C4-B5 -69°; C3-C4-B5-O6 -22°; C4-B5-O6-H19 1°; C4-B5-O7-H20 178°; hydrogen bond O6-H···O8 1.90 Å | 10.9 |
| 3 | C1-C2-C3-C4 -64°; C2-C3-C4-B5 73°; C3-C4-B5-O6 -144°; C4-B5-O6-H19 3°; C4-B5-O7-H20 -6°; hydrogen bond O7-H···O10 1.91 Å | 11.0 |
| 4 | C1-C2-C3-C4 176°; C2-C3-C4-B5 69°; C3-C4-B5-O6 22°; C4-B5-O6-H19 -1°; C4-B5-O7-H20 2°; hydrogen bond O6-H···O10 1.91 Å | 22.1 |
| 5 | C1-C2-C3-C4 62°; C2-C3-C4-B5 66°; C3-C4-B5-O6 -75°; C4-B5-O6-H19 179°; C4-B5-O7-H20 -180° | 26.1 |

## O=C(O)CO[SiH2]CCO

| conformer | shape | relative energy (kJ/mol) |
| --- | --- | --- |
| 1 | O1-C2-O3-H10 3°; O1-C2-C4-O5 22°; C2-C4-O5-Si6 -115°; C4-O5-Si6-C7 95°; O5-Si6-C7-C8 -82°; hydrogen bond O9-H···O1 2.02 Å | 0.0 |
| 2 | O1-C2-O3-H10 0°; O1-C2-C4-O5 2°; C2-C4-O5-Si6 -82°; C4-O5-Si6-C7 142°; O5-Si6-C7-C8 -68°; hydrogen bond O9-H···O1 1.98 Å | 2.4 |
| 3 | O1-C2-O3-H10 177°; O1-C2-C4-O5 178°; C2-C4-O5-Si6 140°; C4-O5-Si6-C7 -46°; O5-Si6-C7-C8 -60°; hydrogen bond O3-H···O5 1.94 Å | 9.2 |
| 4 | O1-C2-O3-H10 -1°; O1-C2-C4-O5 -6°; C2-C4-O5-Si6 72°; C4-O5-Si6-C7 -134°; O5-Si6-C7-C8 62° | 10.2 |
| 5 | O1-C2-O3-H10 0°; O1-C2-C4-O5 -171°; C2-C4-O5-Si6 -154°; C4-O5-Si6-C7 163°; O5-Si6-C7-C8 -46°; hydrogen bond O9-H···O5 2.15 Å | 10.6 |

## CC(C)(CNC(=O)c1c2c(cc3ccncc13)NC2)[C@H]1CCCN1

| conformer | shape | relative energy (kJ/mol) |
| --- | --- | --- |
| 1 | C1-C2-C4-N5 -172°; C2-C4-N5-C6 -159°; C4-N5-C6-O7 2°; N5-C6-C8-C9 -140°; C1-C2-C20-C21 68°; hydrogen bond N5-H···N24 1.95 Å | 0.0 |
| 2 | C1-C2-C4-N5 178°; C2-C4-N5-C6 168°; C4-N5-C6-O7 -6°; N5-C6-C8-C9 134°; C1-C2-C20-C21 54°; hydrogen bond N5-H···N24 1.98 Å | 6.6 |
| 3 | C1-C2-C4-N5 -167°; C2-C4-N5-C6 -106°; C4-N5-C6-O7 1°; N5-C6-C8-C9 -37°; C1-C2-C20-C21 -46° | 13.0 |
| 4 | C1-C2-C4-N5 58°; C2-C4-N5-C6 -102°; C4-N5-C6-O7 0°; N5-C6-C8-C9 136°; C1-C2-C20-C21 63° | 19.2 |
| 5 | C1-C2-C4-N5 65°; C2-C4-N5-C6 99°; C4-N5-C6-O7 3°; N5-C6-C8-C9 -42°; C1-C2-C20-C21 -56° | 20.4 |

## N#CC[C@H](O)/C=C\C(F)F

| conformer | shape | relative energy (kJ/mol) |
| --- | --- | --- |
| 1 | C2-C3-C4-O5 -175°; C3-C4-O5-H14 177°; C3-C4-C6-C7 -109°; C6-C7-C8-F9 -170° | 0.0 |
| 2 | C2-C3-C4-O5 -58°; C3-C4-O5-H14 64°; C3-C4-C6-C7 -91°; C6-C7-C8-F9 26° | 0.3 |
| 3 | C2-C3-C4-O5 62°; C3-C4-O5-H14 -60°; C3-C4-C6-C7 -95°; C6-C7-C8-F9 28° | 2.3 |
| 4 | C2-C3-C4-O5 66°; C3-C4-O5-H14 178°; C3-C4-C6-C7 -112°; C6-C7-C8-F9 -64° | 3.9 |
| 5 | C2-C3-C4-O5 178°; C3-C4-O5-H14 174°; C3-C4-C6-C7 -150°; C6-C7-C8-F9 -50° | 4.6 |